Reaction enthalpies from bond strengths (computed, gas phase, 298.15 K, bond dissociation enthalpies in kJ/mol, from a machine-learned potential, ±3 kJ/mol)

Cc1ccc2ccc(S(C)(=O)=O)nc2c1 + OO -> Cc1ccc2ccc(O)nc2c1 + CS(=O)(=O)O: ΔH -332.6 kJ/mol
  broken: C-S in Cc1ccc2ccc(S(C)(=O)=O)nc2c1 316.9, O-O in OO 209.5
  formed: C-O in Cc1ccc2ccc(O)nc2c1 480.7, S-O in CS(=O)(=O)O 378.3

CC(C)c1ccc2cc(C(N)=O)oc2c1 + ClCl -> Cl + CC(C)(Cl)c1ccc2cc(C(N)=O)oc2c1: ΔH -129.4 kJ/mol
  broken: H-C in CC(C)c1ccc2cc(C(N)=O)oc2c1 359.3, Cl-Cl in ClCl 242.0
  formed: H-Cl in Cl 431.1, C-Cl in CC(C)(Cl)c1ccc2cc(C(N)=O)oc2c1 299.6